Conformers (calculated, gas phase, atoms numbered as in the SMILES, hydrogens last, from a machine-learned potential, ±0.004 eV):

**CC(=O)NCO/C=C\CC(=O)O**

conformer: shape | ΔE (eV)
1: C1-C2-N4-C5 166°; C2-N4-C5-O6 -89°; N4-C5-O6-C7 175°; C5-O6-C7-C8 -134°; C7-C8-C9-C10 30°; hydrogen bond O12-H···O3 1.87 Å | 0.000
2: C1-C2-N4-C5 22°; C2-N4-C5-O6 78°; N4-C5-O6-C7 78°; C5-O6-C7-C8 -135°; C7-C8-C9-C10 51°; hydrogen bond O12-H···O3 1.98 Å | 0.028
3: C1-C2-N4-C5 173°; C2-N4-C5-O6 -97°; N4-C5-O6-C7 69°; C5-O6-C7-C8 -164°; C7-C8-C9-C10 129° | 0.046
4: C1-C2-N4-C5 180°; C2-N4-C5-O6 97°; N4-C5-O6-C7 -72°; C5-O6-C7-C8 167°; C7-C8-C9-C10 80° | 0.099

**Cc1ccc([C@@H]2C(=O)NC(=O)[C@@H]2[S@@](C)=O)cc1**

1: C4-C5-C6-C7 -140°; C10-C12-S13-C14 67° | 0.000
2: C4-C5-C6-C7 54°; C10-C12-S13-C14 69° | 0.004
3: C4-C5-C6-C7 -148°; C10-C12-S13-C14 172° | 0.072
4: C4-C5-C6-C7 -148°; C10-C12-S13-C14 172° | 0.075
5: C4-C5-C6-C7 18°; C10-C12-S13-C14 -41° | 0.136

**Cc1ccc([C@@H]2C(=O)NC(=O)[C@@H]2[S@](C)=O)cc1**

1: C4-C5-C6-C7 -151°; C10-C12-S13-C14 66° | 0.000
2: C4-C5-C6-C7 -154°; C10-C12-S13-C14 -58° | 0.201
3: C4-C5-C6-C7 35°; C10-C12-S13-C14 156° | 0.205
4: C4-C5-C6-C7 73°; C10-C12-S13-C14 -172° | 0.220
5: C4-C5-C6-C7 -166°; C10-C12-S13-C14 -65° | 0.271

**Cc1ccc([C@@H]2C(=O)NC(=O)[C@H]2[S@@](C)=O)cc1**

1: C4-C5-C6-C7 -101°; C10-C12-S13-C14 -62° | 0.000
2: C4-C5-C6-C7 -160°; C10-C12-S13-C14 48° | 0.005
3: C4-C5-C6-C7 72°; C10-C12-S13-C14 -170° | 0.185